**Bond lengths and angles, computed (gas phase, atoms numbered as in the SMILES, hydrogens last)**

CC[C@@]1(C)C[C@](Br)(C(=O)O)OCN1C(=O)OC:

{"bond": "C1-C2", "length_angstrom": 1.521}
{"bond": "C2-C3", "length_angstrom": 1.538}
{"bond": "C3-C4", "length_angstrom": 1.530}
{"bond": "C3-C5", "length_angstrom": 1.539}
{"bond": "C5-C6", "length_angstrom": 1.519}
{"bond": "C6-Br7", "length_angstrom": 1.994}
{"bond": "C6-C8", "length_angstrom": 1.534}
{"bond": "C8=O9", "length_angstrom": 1.196}
{"bond": "C8-O10", "length_angstrom": 1.335}
{"bond": "C6-O11", "length_angstrom": 1.386}
{"bond": "O11-C12", "length_angstrom": 1.426}
{"bond": "C12-N13", "length_angstrom": 1.440}
{"bond": "N13-C14", "length_angstrom": 1.369}
{"bond": "C14=O15", "length_angstrom": 1.212}
{"bond": "C14-O16", "length_angstrom": 1.344}
{"bond": "O16-C17", "length_angstrom": 1.433}
{"bond": "N13-C3", "length_angstrom": 1.486}

{"angle": "C1-C2-C3", "value_degrees": 115.3}
{"angle": "C2-C3-C4", "value_degrees": 109.5}
{"angle": "C2-C3-C5", "value_degrees": 107.8}
{"angle": "C2-C3-N13", "value_degrees": 112.6}
{"angle": "C4-C3-C5", "value_degrees": 110.1}
{"angle": "C4-C3-N13", "value_degrees": 111.0}
{"angle": "C5-C3-N13", "value_degrees": 105.7}
{"angle": "C3-C5-C6", "value_degrees": 112.5}
{"angle": "C5-C6-Br7", "value_degrees": 108.3}
{"angle": "C5-C6-C8", "value_degrees": 113.9}
{"angle": "C5-C6-O11", "value_degrees": 112.7}
{"angle": "Br7-C6-C8", "value_degrees": 103.6}
{"angle": "Br7-C6-O11", "value_degrees": 109.3}
{"angle": "C8-C6-O11", "value_degrees": 108.6}

CC[C@@]1(C)C[C@@H](C(C)(C)C)C[C@@H]2NC[C@@H](C(C)(C)C)C[C@H]21:

{"bond": "C1-C2", "length_angstrom": 1.526}
{"bond": "C2-C3", "length_angstrom": 1.540}
{"bond": "C3-C4", "length_angstrom": 1.530}
{"bond": "C3-C5", "length_angstrom": 1.543}
{"bond": "C5-C6", "length_angstrom": 1.524}
{"bond": "C6-C7", "length_angstrom": 1.547}
{"bond": "C7-C8", "length_angstrom": 1.528}
{"bond": "C7-C9", "length_angstrom": 1.530}
{"bond": "C7-C10", "length_angstrom": 1.530}
{"bond": "C6-C11", "length_angstrom": 1.533}
{"bond": "C11-C12", "length_angstrom": 1.536}
{"bond": "C12-N13", "length_angstrom": 1.461}
{"bond": "N13-C14", "length_angstrom": 1.456}
{"bond": "C14-C15", "length_angstrom": 1.526}
{"bond": "C15-C16", "length_angstrom": 1.548}
{"bond": "C16-C17", "length_angstrom": 1.530}
{"bond": "C16-C18", "length_angstrom": 1.531}
{"bond": "C16-C19", "length_angstrom": 1.530}
{"bond": "C15-C20", "length_angstrom": 1.529}
{"bond": "C20-C21", "length_angstrom": 1.531}
{"bond": "C21-C3", "length_angstrom": 1.560}
{"bond": "C21-C12", "length_angstrom": 1.526}

{"angle": "C1-C2-C3", "value_degrees": 115.3}
{"angle": "C2-C3-C4", "value_degrees": 109.7}
{"angle": "C2-C3-C5", "value_degrees": 108.7}
{"angle": "C2-C3-C21", "value_degrees": 111.6}
{"angle": "C4-C3-C5", "value_degrees": 109.4}
{"angle": "C4-C3-C21", "value_degrees": 107.8}
{"angle": "C5-C3-C21", "value_degrees": 109.7}
{"angle": "C3-C5-C6", "value_degrees": 112.3}
{"angle": "C5-C6-C7", "value_degrees": 114.2}
{"angle": "C5-C6-C11", "value_degrees": 107.8}
{"angle": "C7-C6-C11", "value_degrees": 113.6}
{"angle": "C6-C7-C8", "value_degrees": 112.1}
{"angle": "C6-C7-C9", "value_degrees": 109.6}
{"angle": "C6-C7-C10", "value_degrees": 109.4}

CC[C@@]1(C)C[C@@H](C(C)(C)C)C[C@H]2NC[C@@H](C(C)(C)C)C[C@@H]21:

{"bond": "C1-C2", "length_angstrom": 1.524}
{"bond": "C2-C3", "length_angstrom": 1.542}
{"bond": "C3-C4", "length_angstrom": 1.533}
{"bond": "C3-C5", "length_angstrom": 1.538}
{"bond": "C5-C6", "length_angstrom": 1.531}
{"bond": "C6-C7", "length_angstrom": 1.551}
{"bond": "C7-C8", "length_angstrom": 1.531}
{"bond": "C7-C9", "length_angstrom": 1.531}
{"bond": "C7-C10", "length_angstrom": 1.529}
{"bond": "C6-C11", "length_angstrom": 1.528}
{"bond": "C11-C12", "length_angstrom": 1.519}
{"bond": "C12-N13", "length_angstrom": 1.460}
{"bond": "N13-C14", "length_angstrom": 1.458}
{"bond": "C14-C15", "length_angstrom": 1.530}
{"bond": "C15-C16", "length_angstrom": 1.554}
{"bond": "C16-C17", "length_angstrom": 1.532}
{"bond": "C16-C18", "length_angstrom": 1.530}
{"bond": "C16-C19", "length_angstrom": 1.532}
{"bond": "C15-C20", "length_angstrom": 1.539}
{"bond": "C20-C21", "length_angstrom": 1.531}
{"bond": "C21-C3", "length_angstrom": 1.545}
{"bond": "C21-C12", "length_angstrom": 1.527}

{"angle": "C1-C2-C3", "value_degrees": 116.9}
{"angle": "C2-C3-C4", "value_degrees": 106.3}
{"angle": "C2-C3-C5", "value_degrees": 108.7}
{"angle": "C2-C3-C21", "value_degrees": 111.2}
{"angle": "C4-C3-C5", "value_degrees": 109.3}
{"angle": "C4-C3-C21", "value_degrees": 112.9}
{"angle": "C5-C3-C21", "value_degrees": 108.3}
{"angle": "C3-C5-C6", "value_degrees": 114.3}
{"angle": "C5-C6-C7", "value_degrees": 113.5}
{"angle": "C5-C6-C11", "value_degrees": 108.6}
{"angle": "C7-C6-C11", "value_degrees": 113.7}
{"angle": "C6-C7-C8", "value_degrees": 109.5}
{"angle": "C6-C7-C9", "value_degrees": 109.6}
{"angle": "C6-C7-C10", "value_degrees": 112.5}